Calculated conformers of COc1ccc(CC(=O)N(C)CO)cc1 (gas phase, atoms numbered as in the SMILES, hydrogens last, machine-learned potential, ±0.4 kJ/mol)

conformer: shape | ΔE (kJ/mol)
1: C1-O2-C3-C4 178°; C5-C6-C7-C8 -136°; C6-C7-C8-O9 -107°; C7-C8-N10-C11 -173°; C8-N10-C12-O13 -93° | 0.00
2: C1-O2-C3-C4 1°; C5-C6-C7-C8 -131°; C6-C7-C8-O9 -106°; C7-C8-N10-C11 -173°; C8-N10-C12-O13 -95° | 0.17
3: C1-O2-C3-C4 0°; C5-C6-C7-C8 -45°; C6-C7-C8-O9 99°; C7-C8-N10-C11 19°; C8-N10-C12-O13 -67°; hydrogen bond O13-H···O9 2.25 Å | 1.39
4: C1-O2-C3-C4 1°; C5-C6-C7-C8 -133°; C6-C7-C8-O9 -98°; C7-C8-N10-C11 -19°; C8-N10-C12-O13 68°; hydrogen bond O13-H···O9 2.26 Å | 1.94
5: C1-O2-C3-C4 -179°; C5-C6-C7-C8 48°; C6-C7-C8-O9 -113°; C7-C8-N10-C11 9°; C8-N10-C12-O13 -70°; hydrogen bond O13-H···O9 2.23 Å | 3.56